**Enthalpies of homolysis (computed, isolated molecules, 298.15 K, from a machine-learned potential, ±2 kJ/mol)**

**COc1cccc(C(=O)CS)c1**

bond	radicals formed	enthalpy of homolysis (kJ/mol)
C-O	methyl radical ([CH3]) + [O]c1cccc(C(=O)CS)c1	279.0
C-O	methoxy radical (C[O]) + O=C(CS)c1c[c]ccc1	429.2
C-C	COc1c[c]ccc1 + O=[C]CS	411.2
C-C	COc1cccc([C]=O)c1 + [CH2]S	321.8
C-S	[CH2]C(=O)c1cccc(OC)c1 + sulfanyl radical ([SH])	284.4
C-H	[CH2]Oc1cccc(C(=O)CS)c1 + hydrogen atom ([H])	410.9
C-H	COc1[c]ccc(C(=O)CS)c1 + hydrogen atom ([H])	474.9
C-H	COc1c[c]cc(C(=O)CS)c1 + hydrogen atom ([H])	472.6
C-H	COc1cc[c]c(C(=O)CS)c1 + hydrogen atom ([H])	470.8
C-H	COc1cccc(C(=O)[CH]S)c1 + hydrogen atom ([H])	341.9
S-H	COc1cccc(C(=O)C[S])c1 + hydrogen atom ([H])	365.9
C-H	COc1[c]c(C(=O)CS)ccc1 + hydrogen atom ([H])	468.4

**CS(=O)CC(=O)N=CC#N**

bond	radicals formed	enthalpy of homolysis (kJ/mol)
C-S	methyl radical ([CH3]) + N#CC=NC(=O)C[S]=O	240.2
C-S	C[S]=O + [CH2]C(=O)N=CC#N	203.9
C-C	[CH2]S(C)=O + N#CC=N[C]=O	268.6
C-N	CS(=O)C[C]=O + [N]=CC#N	335.2
C-C	[CH]=NC(=O)CS(C)=O + [C]#N	490.3
C-H	[CH2]S(=O)CC(=O)N=CC#N + hydrogen atom ([H])	428.6
C-H	CS(=O)[CH]C(=O)N=CC#N + hydrogen atom ([H])	401.0
C-H	CS(=O)CC(=O)N=[C]C#N + hydrogen atom ([H])	418.6

**C=CC=CC=CC(=O)O**

bond	radicals formed	enthalpy of homolysis (kJ/mol)
C-C	vinyl radical ([CH]=C) + [CH]=CC=CC(=O)O	494.7
C-C	[CH]=CC=C + [CH]=CC(=O)O	504.3
C-C	[CH]=CC=CC=C + O=[C]O	446.3
C-O	C=CC=CC=C[C]=O + hydroxyl radical ([OH])	454.4
C-H	[CH]=CC=CC=CC(=O)O + hydrogen atom ([H])	468.6
C-H	C=[C]C=CC=CC(=O)O + hydrogen atom ([H])	401.7
C-H	C=C[C]=CC=CC(=O)O + hydrogen atom ([H])	436.5
C-H	C=CC=[C]C=CC(=O)O + hydrogen atom ([H])	427.6
C-H	C=CC=C[C]=CC(=O)O + hydrogen atom ([H])	415.4
C-H	C=CC=CC=[C]C(=O)O + hydrogen atom ([H])	474.9
O-H	C=CC=CC=CC([O])=O + hydrogen atom ([H])	458.3

**CS(=O)C1C=CC(O)C=C1**

bond	radicals formed	enthalpy of homolysis (kJ/mol)
C-S	methyl radical ([CH3]) + O=[S]C1C=CC(O)C=C1	232.3
C-S	C[S]=O + OC1C=C[CH]C=C1	138.9
C-O	CS(=O)C1C=C[CH]C=C1 + hydroxyl radical ([OH])	295.6
C-H	[CH2]S(=O)C1C=CC(O)C=C1 + hydrogen atom ([H])	420.3
C-H	CS(=O)[C]1C=CC(O)C=C1 + hydrogen atom ([H])	332.2
C-H	CS(=O)C1[C]=CC(O)C=C1 + hydrogen atom ([H])	462.6
C-H	CS(=O)C1C=[C]C(O)C=C1 + hydrogen atom ([H])	465.6
C-H	CS(=O)C1C=C[C](O)C=C1 + hydrogen atom ([H])	300.4
O-H	CS(=O)C1C=CC([O])C=C1 + hydrogen atom ([H])	455.4

**NC(=O)c1coc(C(=O)O)n1**

bond	radicals formed	enthalpy of homolysis (kJ/mol)
C-N	amino radical ([NH2]) + O=[C]c1coc(C(=O)O)n1	433.9
C-C	N[C]=O + O=C(O)c1n[c]co1	458.8
C-C	NC(=O)c1co[c]n1 + O=[C]O	449.7
C-O	NC(=O)c1coc([C]=O)n1 + hydroxyl radical ([OH])	457.6
N-H	[NH]C(=O)c1coc(C(=O)O)n1 + hydrogen atom ([H])	483.3
C-H	NC(=O)c1[c]oc(C(=O)O)n1 + hydrogen atom ([H])	515.7
O-H	NC(=O)c1coc(C([O])=O)n1 + hydrogen atom ([H])	466.2

**COC(=O)c1ccc(C#N)nc1**

bond	radicals formed	enthalpy of homolysis (kJ/mol)
C-O	methyl radical ([CH3]) + N#Cc1ccc(C([O])=O)cn1	376.9
C-O	methoxy radical (C[O]) + N#Cc1ccc([C]=O)cn1	427.4
C-C	CO[C]=O + N#Cc1cc[c]cn1	450.0
C-C	COC(=O)c1cc[c]nc1 + [C]#N	524.9
C-H	[CH2]OC(=O)c1ccc(C#N)nc1 + hydrogen atom ([H])	417.3
C-H	COC(=O)c1[c]cc(C#N)nc1 + hydrogen atom ([H])	478.2
C-H	COC(=O)c1c[c]c(C#N)nc1 + hydrogen atom ([H])	480.7
C-H	COC(=O)c1[c]nc(C#N)cc1 + hydrogen atom ([H])	456.7

**N#CCCc1cccc(C#N)c1**

bond	radicals formed	enthalpy of homolysis (kJ/mol)
C-C	[C]#N + [CH2]Cc1cccc(C#N)c1	505.4
C-C	[CH2]C#N + [CH2]c1cccc(C#N)c1	297.3
C-C	[CH2]CC#N + N#Cc1c[c]ccc1	436.5
C-C	N#CCCc1c[c]ccc1 + [C]#N	558.7
C-H	N#C[CH]Cc1cccc(C#N)c1 + hydrogen atom ([H])	392.3
C-H	N#CC[CH]c1cccc(C#N)c1 + hydrogen atom ([H])	378.1
C-H	N#CCCc1[c]ccc(C#N)c1 + hydrogen atom ([H])	474.6
C-H	N#CCCc1c[c]cc(C#N)c1 + hydrogen atom ([H])	475.4
C-H	N#CCCc1cc[c]c(C#N)c1 + hydrogen atom ([H])	480.6
C-H	N#CCCc1[c]c(C#N)ccc1 + hydrogen atom ([H])	478.2

**COc1ccc(CCOS(C)(=O)=O)cc1**

bond	radicals formed	enthalpy of homolysis (kJ/mol)
C-O	methyl radical ([CH3]) + CS(=O)(=O)OCCc1ccc([O])cc1	273.1
C-O	methoxy radical (C[O]) + CS(=O)(=O)OCCc1cc[c]cc1	427.7
C-C	COc1cc[c]cc1 + [CH2]COS(C)(=O)=O	445.4
C-C	[CH2]c1ccc(OC)cc1 + [CH2]OS(C)(=O)=O	334.7
C-O	[CH2]Cc1ccc(OC)cc1 + CS([O])(=O)=O	378.9
O-S	COc1ccc(CC[O])cc1 + C[S](=O)=O	347.4
C-S	COc1ccc(CCO[S](=O)=O)cc1 + methyl radical ([CH3])	327.6
C-H	[CH2]Oc1ccc(CCOS(C)(=O)=O)cc1 + hydrogen atom ([H])	409.3
C-H	COc1[c]cc(CCOS(C)(=O)=O)cc1 + hydrogen atom ([H])	471.4
C-H	COc1c[c]c(CCOS(C)(=O)=O)cc1 + hydrogen atom ([H])	472.9
C-H	COc1ccc([CH]COS(C)(=O)=O)cc1 + hydrogen atom ([H])	373.1
C-H	COc1ccc(C[CH]OS(C)(=O)=O)cc1 + hydrogen atom ([H])	412.7
C-H	[CH2]S(=O)(=O)OCCc1ccc(OC)cc1 + hydrogen atom ([H])	436.2